Calculated enthalpies of homolysis (gas phase, 298.15 K, from a machine-learned potential, ±0.02 eV)

CCCC(O)CN(C)C:

{"bond": "C-N", "radicals_formed": "CCCC(O)C[N]C + methyl radical, [CH3]", "enthalpy_of_homolysis_ev": 3.402}
{"bond": "C-C", "radicals_formed": "CCC[CH]O + [CH2]N(C)C", "enthalpy_of_homolysis_ev": 3.517}
{"bond": "C-N", "radicals_formed": "[CH2]C(O)CCC + C[N]C", "enthalpy_of_homolysis_ev": 3.578}
{"bond": "C-C", "radicals_formed": "[CH2]CC + CN(C)C[CH]O", "enthalpy_of_homolysis_ev": 3.702}
{"bond": "C-C", "radicals_formed": "methyl radical, [CH3] + [CH2]CC(O)CN(C)C", "enthalpy_of_homolysis_ev": 3.881}
{"bond": "C-C", "radicals_formed": "ethyl radical, [CH2]C + [CH2]C(O)CN(C)C", "enthalpy_of_homolysis_ev": 3.894}
{"bond": "C-H", "radicals_formed": "CCC[C](O)CN(C)C + hydrogen atom, [H]", "enthalpy_of_homolysis_ev": 4.011}
{"bond": "C-H", "radicals_formed": "[CH2]N(C)CC(O)CCC + hydrogen atom, [H]", "enthalpy_of_homolysis_ev": 4.054}
{"bond": "C-H", "radicals_formed": "CCCC(O)[CH]N(C)C + hydrogen atom, [H]", "enthalpy_of_homolysis_ev": 4.131}
{"bond": "C-O", "radicals_formed": "CCC[CH]CN(C)C + hydroxyl radical, [OH]", "enthalpy_of_homolysis_ev": 4.250}
{"bond": "C-H", "radicals_formed": "C[CH]CC(O)CN(C)C + hydrogen atom, [H]", "enthalpy_of_homolysis_ev": 4.310}
{"bond": "C-H", "radicals_formed": "CC[CH]C(O)CN(C)C + hydrogen atom, [H]", "enthalpy_of_homolysis_ev": 4.366}
{"bond": "C-H", "radicals_formed": "[CH2]CCC(O)CN(C)C + hydrogen atom, [H]", "enthalpy_of_homolysis_ev": 4.396}
{"bond": "O-H", "radicals_formed": "CCCC([O])CN(C)C + hydrogen atom, [H]", "enthalpy_of_homolysis_ev": 4.570}

CC(=O)ON=CCCl:

{"bond": "N-O", "radicals_formed": "CC([O])=O + [N]=CCCl", "enthalpy_of_homolysis_ev": 2.207}
{"bond": "C-Cl", "radicals_formed": "[CH2]C=NOC(C)=O + chlorine atom, [Cl]", "enthalpy_of_homolysis_ev": 2.974}
{"bond": "C-O", "radicals_formed": "acetyl radical, C[C]=O + [O]N=CCCl", "enthalpy_of_homolysis_ev": 3.174}
{"bond": "C-H", "radicals_formed": "CC(=O)ON=C[CH]Cl + hydrogen atom, [H]", "enthalpy_of_homolysis_ev": 3.715}
{"bond": "C-C", "radicals_formed": "methyl radical, [CH3] + O=[C]ON=CCCl", "enthalpy_of_homolysis_ev": 4.020}
{"bond": "C-C", "radicals_formed": "[CH]=NOC(C)=O + [CH2]Cl", "enthalpy_of_homolysis_ev": 4.052}
{"bond": "C-H", "radicals_formed": "[CH2]C(=O)ON=CCCl + hydrogen atom, [H]", "enthalpy_of_homolysis_ev": 4.274}
{"bond": "C-H", "radicals_formed": "CC(=O)ON=[C]CCl + hydrogen atom, [H]", "enthalpy_of_homolysis_ev": 4.594}

CC(=O)C1C(=O)NC(=O)C1N(C)C:

{"bond": "C-N", "radicals_formed": "CC(=O)C1[CH]C(=O)NC1=O + C[N]C", "enthalpy_of_homolysis_ev": 3.249}
{"bond": "C-N", "radicals_formed": "C[N]C1C(=O)NC(=O)C1C(C)=O + methyl radical, [CH3]", "enthalpy_of_homolysis_ev": 3.368}
{"bond": "C-C", "radicals_formed": "acetyl radical, C[C]=O + CN(C)C1[CH]C(=O)NC1=O", "enthalpy_of_homolysis_ev": 3.407}
{"bond": "C-H", "radicals_formed": "CC(=O)C1[C](N(C)C)C(=O)NC1=O + hydrogen atom, [H]", "enthalpy_of_homolysis_ev": 3.451}
{"bond": "C-C", "radicals_formed": "methyl radical, [CH3] + CN(C)C1C(=O)NC(=O)C1[C]=O", "enthalpy_of_homolysis_ev": 3.846}
{"bond": "C-H", "radicals_formed": "CC(=O)[C]1C(=O)NC(=O)C1N(C)C + hydrogen atom, [H]", "enthalpy_of_homolysis_ev": 4.006}
{"bond": "C-H", "radicals_formed": "[CH2]N(C)C1C(=O)NC(=O)C1C(C)=O + hydrogen atom, [H]", "enthalpy_of_homolysis_ev": 4.023}
{"bond": "C-H", "radicals_formed": "[CH2]C(=O)C1C(=O)NC(=O)C1N(C)C + hydrogen atom, [H]", "enthalpy_of_homolysis_ev": 4.183}
{"bond": "N-H", "radicals_formed": "CC(=O)C1C(=O)[N]C(=O)C1N(C)C + hydrogen atom, [H]", "enthalpy_of_homolysis_ev": 4.535}

CN(C)C1CN(Cc2ccccc2)CCO1:

{"bond": "C-N", "radicals_formed": "CN(C)C1C[N]CCO1 + benzyl radical, [CH2]c1ccccc1", "enthalpy_of_homolysis_ev": 3.009}
{"bond": "C-N", "radicals_formed": "methyl radical, [CH3] + C[N]C1CN(Cc2ccccc2)CCO1", "enthalpy_of_homolysis_ev": 3.457}
{"bond": "C-N", "radicals_formed": "C[N]C + [CH]1CN(Cc2ccccc2)CCO1", "enthalpy_of_homolysis_ev": 3.540}
{"bond": "C-H", "radicals_formed": "CN(C)C1CN([CH]c2ccccc2)CCO1 + hydrogen atom, [H]", "enthalpy_of_homolysis_ev": 3.682}
{"bond": "C-H", "radicals_formed": "CN(C)C1[CH]N(Cc2ccccc2)CCO1 + hydrogen atom, [H]", "enthalpy_of_homolysis_ev": 4.011}
{"bond": "C-H", "radicals_formed": "CN(C)C1CN(Cc2ccccc2)[CH]CO1 + hydrogen atom, [H]", "enthalpy_of_homolysis_ev": 4.062}
{"bond": "C-H", "radicals_formed": "[CH2]N(C)C1CN(Cc2ccccc2)CCO1 + hydrogen atom, [H]", "enthalpy_of_homolysis_ev": 4.067}
{"bond": "C-H", "radicals_formed": "CN(C)[C]1CN(Cc2ccccc2)CCO1 + hydrogen atom, [H]", "enthalpy_of_homolysis_ev": 4.077}
{"bond": "C-C", "radicals_formed": "[CH2]N1CCOC(N(C)C)C1 + phenyl radical, [c]1ccccc1", "enthalpy_of_homolysis_ev": 4.157}
{"bond": "C-H", "radicals_formed": "CN(C)C1CN(Cc2ccccc2)C[CH]O1 + hydrogen atom, [H]", "enthalpy_of_homolysis_ev": 4.197}
{"bond": "C-H", "radicals_formed": "CN(C)C1CN(Cc2c[c]ccc2)CCO1 + hydrogen atom, [H]", "enthalpy_of_homolysis_ev": 4.873}
{"bond": "C-H", "radicals_formed": "CN(C)C1CN(Cc2cc[c]cc2)CCO1 + hydrogen atom, [H]", "enthalpy_of_homolysis_ev": 4.890}
{"bond": "C-H", "radicals_formed": "CN(C)C1CN(Cc2[c]cccc2)CCO1 + hydrogen atom, [H]", "enthalpy_of_homolysis_ev": 4.915}

C=CC=CC=Cc1ccc(OC)cc1:

{"bond": "C-O", "radicals_formed": "C=CC=CC=Cc1ccc([O])cc1 + methyl radical, [CH3]", "enthalpy_of_homolysis_ev": 2.565}
{"bond": "C-H", "radicals_formed": "C=[C]C=CC=Cc1ccc(OC)cc1 + hydrogen atom, [H]", "enthalpy_of_homolysis_ev": 4.073}
{"bond": "C-H", "radicals_formed": "C=CC=C[C]=Cc1ccc(OC)cc1 + hydrogen atom, [H]", "enthalpy_of_homolysis_ev": 4.220}
{"bond": "C-H", "radicals_formed": "[CH2]Oc1ccc(C=CC=CC=C)cc1 + hydrogen atom, [H]", "enthalpy_of_homolysis_ev": 4.233}
{"bond": "C-H", "radicals_formed": "C=CC=[C]C=Cc1ccc(OC)cc1 + hydrogen atom, [H]", "enthalpy_of_homolysis_ev": 4.317}
{"bond": "C-O", "radicals_formed": "C=CC=CC=Cc1cc[c]cc1 + methoxy radical, C[O]", "enthalpy_of_homolysis_ev": 4.430}
{"bond": "C-H", "radicals_formed": "C=C[C]=CC=Cc1ccc(OC)cc1 + hydrogen atom, [H]", "enthalpy_of_homolysis_ev": 4.510}
{"bond": "C-H", "radicals_formed": "C=CC=CC=[C]c1ccc(OC)cc1 + hydrogen atom, [H]", "enthalpy_of_homolysis_ev": 4.589}
{"bond": "C-H", "radicals_formed": "[CH]=CC=CC=Cc1ccc(OC)cc1 + hydrogen atom, [H]", "enthalpy_of_homolysis_ev": 4.848}
{"bond": "C-H", "radicals_formed": "C=CC=CC=Cc1c[c]c(OC)cc1 + hydrogen atom, [H]", "enthalpy_of_homolysis_ev": 4.882}
{"bond": "C-H", "radicals_formed": "C=CC=CC=Cc1[c]cc(OC)cc1 + hydrogen atom, [H]", "enthalpy_of_homolysis_ev": 4.887}
{"bond": "C-C", "radicals_formed": "vinyl radical, [CH]=C + [CH]=CC=Cc1ccc(OC)cc1", "enthalpy_of_homolysis_ev": 5.140}
{"bond": "C-C", "radicals_formed": "[CH]=CC=C + [CH]=Cc1ccc(OC)cc1", "enthalpy_of_homolysis_ev": 5.166}
{"bond": "C-C", "radicals_formed": "[CH]=CC=CC=C + COc1cc[c]cc1", "enthalpy_of_homolysis_ev": 5.182}

OCC1CC(Cc2ccccc2)CO1:

{"bond": "C-C", "radicals_formed": "OCC1C[CH]CO1 + benzyl radical, [CH2]c1ccccc1", "enthalpy_of_homolysis_ev": 3.310}
{"bond": "C-C", "radicals_formed": "[CH2]O + [CH]1CC(Cc2ccccc2)CO1", "enthalpy_of_homolysis_ev": 3.672}
{"bond": "C-H", "radicals_formed": "OCC1CC([CH]c2ccccc2)CO1 + hydrogen atom, [H]", "enthalpy_of_homolysis_ev": 3.860}
{"bond": "C-H", "radicals_formed": "OC[C]1CC(Cc2ccccc2)CO1 + hydrogen atom, [H]", "enthalpy_of_homolysis_ev": 4.045}
{"bond": "C-H", "radicals_formed": "OCC1CC(Cc2ccccc2)[CH]O1 + hydrogen atom, [H]", "enthalpy_of_homolysis_ev": 4.076}
{"bond": "C-H", "radicals_formed": "O[CH]C1CC(Cc2ccccc2)CO1 + hydrogen atom, [H]", "enthalpy_of_homolysis_ev": 4.134}
{"bond": "C-H", "radicals_formed": "OCC1C[C](Cc2ccccc2)CO1 + hydrogen atom, [H]", "enthalpy_of_homolysis_ev": 4.210}
{"bond": "C-O", "radicals_formed": "hydroxyl radical, [OH] + [CH2]C1CC(Cc2ccccc2)CO1", "enthalpy_of_homolysis_ev": 4.211}
{"bond": "C-H", "radicals_formed": "OCC1[CH]C(Cc2ccccc2)CO1 + hydrogen atom, [H]", "enthalpy_of_homolysis_ev": 4.263}
{"bond": "C-C", "radicals_formed": "[CH2]C1COC(CO)C1 + phenyl radical, [c]1ccccc1", "enthalpy_of_homolysis_ev": 4.472}
{"bond": "O-H", "radicals_formed": "[O]CC1CC(Cc2ccccc2)CO1 + hydrogen atom, [H]", "enthalpy_of_homolysis_ev": 4.631}
{"bond": "C-H", "radicals_formed": "OCC1CC(Cc2[c]cccc2)CO1 + hydrogen atom, [H]", "enthalpy_of_homolysis_ev": 4.868}
{"bond": "C-H", "radicals_formed": "OCC1CC(Cc2c[c]ccc2)CO1 + hydrogen atom, [H]", "enthalpy_of_homolysis_ev": 4.875}
{"bond": "C-H", "radicals_formed": "OCC1CC(Cc2cc[c]cc2)CO1 + hydrogen atom, [H]", "enthalpy_of_homolysis_ev": 4.892}